# Reaction enthalpies from bond strengths, computed (gas phase, 298.15 K, bond dissociation enthalpies in kJ/mol, from a machine-learned potential, ±2 kJ/mol)

CC(C)(C)CS(=O)(=O)NCC(N)=O + ClCl (chlorine) → CC(C)(C)CS(=O)(=O)NC(Cl)C(N)=O + Cl (hydrogen chloride); broken C-H in CC(C)(C)CS(=O)(=O)NCC(N)=O 360, Cl-Cl in ClCl (chlorine) 242; formed C-Cl in CC(C)(C)CS(=O)(=O)NC(Cl)C(N)=O 294, H-Cl in Cl (hydrogen chloride) 431; ΔH 602 - 725 = -123 kJ/mol

CCOC#CC1CO1 + O (water) → CO (methanol) + COC#CC1CO1; broken C-C in CCOC#CC1CO1 384, O-H in O (water) 496; formed C-O in CO (methanol) 384, C-H in COC#CC1CO1 419; ΔH 880 - 803 = 77 kJ/mol